One bond to hydrogen stretched or pressed: computed positions (Å) and forces (eV/Å, ±0.009); atoms in the order of the SMILES, hydrogens last

molecule                     bond    relaxed length (Å)  length (Å)  force on H, away from its neighbour (eV/Å)  energy above the relaxed shape (eV)
C=C(C)[C@@H]1CC[C@@H]1C(F)F  C1–H12  1.081               0.995       3.863                                       0.152

**C=C(C)[C@@H]1CC[C@@H]1C(F)F**

atom x y z Fx Fy Fz
C1 0.047 1.978 -1.144 -3.689 -0.173 -0.158
C2 -0.657 1.190 -0.330 -0.089 0.015 -0.022
C3 -2.155 1.138 -0.369 -0.009 0.009 -0.018
C4 -0.010 0.320 0.703 0.032 -0.005 -0.005
C5 1.518 0.291 0.910 -0.008 0.029 -0.008
C6 1.401 -1.211 1.243 0.004 0.020 0.000
C7 0.034 -1.233 0.523 -0.014 0.002 -0.012
C8 0.173 -1.664 -0.907 -0.019 -0.029 0.006
F9 -1.033 -1.616 -1.538 0.007 0.006 0.002
F10 0.585 -2.963 -0.962 0.001 0.009 0.003
H11 -0.449 2.604 -1.873 -0.063 -0.019 0.014
H12 1.040 2.028 -1.103 3.855 0.175 0.168
H13 -2.504 0.127 -0.577 0.000 -0.007 0.013
H14 -2.570 1.437 0.595 -0.010 -0.003 0.008
H15 -2.551 1.803 -1.135 0.004 -0.015 0.010
H16 -0.491 0.506 1.667 -0.011 0.003 0.007
H17 1.933 0.956 1.664 -0.007 -0.014 -0.003
H18 2.053 0.445 -0.026 0.010 0.005 -0.005
H19 2.167 -1.882 0.863 0.004 -0.006 -0.004
H20 1.277 -1.379 2.310 -0.003 -0.009 0.007
H21 -0.769 -1.814 0.973 0.002 -0.005 0.001
H22 0.874 -1.067 -1.490 0.004 0.010 -0.007